## Bonds broken and formed, calculated (isolated molecules, 298.15 K, bond dissociation enthalpies in kJ/mol, ±3 kJ/mol)

Brc1ccc(Cc2ccccc2)cn1 + N -> Nc1ccc(Cc2ccccc2)cn1 + Br: ΔH -29.0 kJ/mol
  broken: C-Br in Brc1ccc(Cc2ccccc2)cn1 325.5, N-H in N 448.6
  formed: C-N in Nc1ccc(Cc2ccccc2)cn1 438.4, Br-H in Br 364.7